Computed proton affinities of NCc1cccc(C=CC[N+](=O)[O-])c1 (isolated molecules, 298.15 K, ±2 kJ/mol)

{"ion_formed": "[NH3+]Cc1cccc(C=CC[N+](=O)[O-])c1", "atom": "N", "proton_affinity_kj_per_mol": 958}